Electron affinities of radicals, calculated (isolated molecules, 298.15 K, from a machine-learned potential, ±3 kJ/mol)

radical: anion; electron affinity (kJ/mol)
- O=C([N]c1ccoc1)NC1CCC(CCO)C1: O=C([N-]c1ccoc1)NC1CCC(CCO)C1; 261
- O=C([N]C1CCC(CCO)C1)Nc1ccoc1: O=C([N-]C1CCC(CCO)C1)Nc1ccoc1; 266
- [O]CCC1CCC(NC(=O)Nc2ccoc2)C1: O=C(Nc1ccoc1)NC1CCC(CC[O-])C1; 311
- O=C([N]c1ccsc1)NC1CCOCC2SCCC12: O=C([N-]c1ccsc1)NC1CCOCC2SCCC12; 261
- O=C([N]C1CCOCC2SCCC12)Nc1ccsc1: O=C([N-]C1CCOCC2SCCC12)Nc1ccsc1; 296
- O=C([N]c1ccsn1)n1nnc(S(=O)(=O)c2cnc[nH]2)n1: O=C([N-]c1ccsn1)n1nnc(S(=O)(=O)c2cnc[nH]2)n1; 415
- O=C(Nc1ccsn1)n1nnc(S(=O)(=O)C2=CN=C[N]2)n1: O=C(Nc1ccsn1)n1nnc(S(=O)(=O)c2cnc[n-]2)n1; 391